## Computed reaction thermochemistry (gas phase, 298.15 K, ±0.6 kcal/mol)

reaction	type	ΔH (kcal/mol)
CCCN(C=O)CSC + chlorine (ClCl) = CSCN(C=O)CCCCl + hydrogen chloride (Cl)	chlorination of a saturated carbon	-28.1
CCCN(C=O)CSC + methane (C) = ethane (CC) + CCN(C=O)CSC	exchange of groups with methane	3.1
CCCN(C=O)CSC + chlorine (ClCl) = CSCN(C=O)CC(C)Cl + hydrogen chloride (Cl)	chlorination of a saturated carbon	-31.1
CCCN(C=O)CSC + hydrogen peroxide (OO) = CCCN(C=O)CS(C)=O + water (O)	oxidation of the sulfur atom with hydrogen peroxide	-51.8
CN(C=O)CBr + chlorine (ClCl) = CN(C=O)C(Cl)Br + hydrogen chloride (Cl)	chlorination of a saturated carbon	-24.9
CN(C=O)CBr + hydrogen chloride (Cl) = CN(C=O)CCl + hydrogen bromide (Br)	exchange of bromine for chlorine	2.3
CN(C=O)CBr + hydrogen peroxide (OO) = CN(CBr)C(=O)O + water (O)	oxidation of the C(=O)-H group with hydrogen peroxide	-82.3
CN(C=O)CBr + water (O) = CNCBr + formic acid (O=CO)	hydrolysis of the C(=O)-N bond	4.1
CN(C=O)CC(=O)O + hydrogen peroxide (OO) = CN(CC(=O)O)C(=O)O + water (O)	oxidation of the C(=O)-H group with hydrogen peroxide	-82.2
CN(C=O)CC(=O)O + water (O) = CNCC(=O)O + formic acid (O=CO)	hydrolysis of the C(=O)-N bond	8.1
CN(C=O)CC(=O)O + methane (C) = acetic acid (CC(=O)O) + N,N-dimethylformamide (CN(C)C=O)	exchange of groups with methane	2.1
CN(C=O)CC(=O)O + methylamine (CN) = CNC(=O)CN(C)C=O + water (O)	condensation of the acid with methylamine	-9.3
CN(C=O)CC(F)(F)F + hydrogen peroxide (OO) = CN(CC(F)(F)F)C(=O)O + water (O)	oxidation of the C(=O)-H group with hydrogen peroxide	-82.2
CN(C=O)CC(F)(F)F + chlorine (ClCl) = O=CN(CCl)CC(F)(F)F + hydrogen chloride (Cl)	chlorination of a saturated carbon	-29.5
CN(C=O)CC(F)(F)F + methane (C) = CC(F)(F)F + N,N-dimethylformamide (CN(C)C=O)	exchange of groups with methane	-0.4
CN(C=O)CC(F)(F)F + water (O) = CNCC(F)(F)F + formic acid (O=CO)	hydrolysis of the C(=O)-N bond	7.3
CN(C=O)CC1CC1 + chlorine (ClCl) = O=CN(CCl)CC1CC1 + hydrogen chloride (Cl)	chlorination of a saturated carbon	-30.4
CN(C=O)CC1CC1 + methane (C) = methylcyclopropane (CC1CC1) + N,N-dimethylformamide (CN(C)C=O)	exchange of groups with methane	4.7
CN(C=O)CC1CC1 + water (O) = CNCC1CC1 + formic acid (O=CO)	hydrolysis of the C(=O)-N bond	9.1
CN(C=O)CC1CC1 + hydrogen ([H][H]) = CC(C)CN(C)C=O	opening of the three-membered ring with hydrogen	-37.9
CN(C=O)CC1CO1 + water (O) = CNCC1CO1 + formic acid (O=CO)	hydrolysis of the C(=O)-N bond	9.0
CN(C=O)CC1CO1 + hydrogen peroxide (OO) = CN(CC1CO1)C(=O)O + water (O)	oxidation of the C(=O)-H group with hydrogen peroxide	-81.7
CN(C=O)CC1CO1 + chlorine (ClCl) = CN(C=O)CC1OC1Cl + hydrogen chloride (Cl)	chlorination of a saturated carbon	-30.0
CN(C=O)CC1CO1 + water (O) = CN(C=O)CC(O)CO	opening of the epoxide with water	-24.9
CN(C=O)CCC(=O)O + chlorine (ClCl) = CN(C=O)CC(Cl)C(=O)O + hydrogen chloride (Cl)	chlorination of a saturated carbon	-25.4
CN(C=O)CCC(=O)O + chlorine (ClCl) = O=CN(CCl)CCC(=O)O + hydrogen chloride (Cl)	chlorination of a saturated carbon	-30.6
CN(C=O)CCC(=O)O + methane (C) = acetic acid (CC(=O)O) + CCN(C)C=O	exchange of groups with methane	3.4
CN(C=O)CCC(=O)O + methane (C) = CCCN(C)C=O + formic acid (O=CO)	exchange of groups with methane	10.5
CN(C=O)CCF + hydrogen peroxide (OO) = CN(CCF)C(=O)O + water (O)	oxidation of the C(=O)-H group with hydrogen peroxide	-81.9
CN(C=O)CCF + methane (C) = CCN(C)C=O + fluoromethane (CF)	exchange of groups with methane	6.0
CN(C=O)CCF + methane (C) = CCF + N,N-dimethylformamide (CN(C)C=O)	exchange of groups with methane	3.7
CN(C=O)CCF + chlorine (ClCl) = CN(C=O)C(Cl)CF + hydrogen chloride (Cl)	chlorination of a saturated carbon	-29.0
CN(C=O)CCN + water (O) = CNCCN + formic acid (O=CO)	hydrolysis of the C(=O)-N bond	9.0
CN(C=O)CCN + chlorine (ClCl) = CN(C=O)CC(N)Cl + hydrogen chloride (Cl)	chlorination of a saturated carbon	-35.5
CN(C=O)CCN + chlorine (ClCl) = NCCN(C=O)CCl + hydrogen chloride (Cl)	chlorination of a saturated carbon	-29.8
CN(C=O)CCN + methane (C) = CCN(C)C=O + methylamine (CN)	exchange of groups with methane	5.2
CN(C=O)CCO + methane (C) = ethanol (CCO) + N,N-dimethylformamide (CN(C)C=O)	exchange of groups with methane	5.3
CN(C=O)CCO + chlorine (ClCl) = CN(C=O)C(Cl)CO + hydrogen chloride (Cl)	chlorination of a saturated carbon	-30.5
CN(C=O)CCO = C=CN(C)C=O + water (O)	loss of water	4.9
CN(C=O)CCO + hydrogen peroxide (OO) = CN(CCO)C(=O)O + water (O)	oxidation of the C(=O)-H group with hydrogen peroxide	-82.0
CN(C=O)CN + chlorine (ClCl) = NCN(C=O)CCl + hydrogen chloride (Cl)	chlorination of a saturated carbon	-30.7
CN(C=O)CN + hydrogen peroxide (OO) = CN(CN)C(=O)O + water (O)	oxidation of the C(=O)-H group with hydrogen peroxide	-82.5
CN(C=O)CN + chlorine (ClCl) = CN(C=O)C(N)Cl + hydrogen chloride (Cl)	chlorination of a saturated carbon	-32.6
CN(C=O)CN + water (O) = CNCN + formic acid (O=CO)	hydrolysis of the C(=O)-N bond	9.2
CN(C=O)CS + hydrogen peroxide (OO) = CN(CS)C(=O)O + water (O)	oxidation of the C(=O)-H group with hydrogen peroxide	-82.3
CN(C=O)CS + chlorine (ClCl) = CN(C=O)C(S)Cl + hydrogen chloride (Cl)	chlorination of a saturated carbon	-26.0
CN(C=O)CS + water (O) = CNCS + formic acid (O=CO)	hydrolysis of the C(=O)-N bond	8.1
CN(C=O)CS + chlorine (ClCl) = O=CN(CS)CCl + hydrogen chloride (Cl)	chlorination of a saturated carbon	-28.9